# Bonds broken and formed, computed (gas phase, 298.15 K, bond dissociation enthalpies in kJ/mol, from a machine-learned potential, ±2 kJ/mol)

O=C(O)c1cccc(C(=O)CCO)c1 + [H][H] → O=CCCO + O=C(O)c1ccccc1
Broken: C-C in O=C(O)c1cccc(C(=O)CCO)c1 415.6, H-H in [H][H] 435.4
Formed: C-H in O=CCCO 376.6, C-H in O=C(O)c1ccccc1 472.9
ΔH = 851.0 - 849.5 = 1.5 kJ/mol

COC(=O)CCC(CC=O)C(=O)O + N → CN + O=CCC(CCC(=O)O)C(=O)O
Broken: C-O in COC(=O)CCC(CC=O)C(=O)O 371.0, N-H in N 448.6
Formed: C-N in CN 352.4, O-H in O=CCC(CCC(=O)O)C(=O)O 454.6
ΔH = 819.6 - 807.0 = 12.6 kJ/mol

OCC(Cl)OC(F)(F)F + C → CCO + FC(F)(F)OCCl
Broken: C-C in OCC(Cl)OC(F)(F)F 373.2, C-H in C 438.0
Formed: C-C in CCO 363.9, C-H in FC(F)(F)OCCl 413.8
ΔH = 811.2 - 777.7 = 33.5 kJ/mol